Electron affinities of radicals, calculated (gas phase, 298.15 K, machine-learned potential, ±2 kJ/mol)

radical,anion,electron affinity (kJ/mol)
[CH2]S(=O)C=CN(C)C,[CH2-]S(=O)C=CN(C)C,166.5
CN(C)CN(C)C=CC([O])=O,CN(C)CN(C)C=CC(=O)[O-],297.3